Enthalpies of isomers (computed, gas phase, 298.15 K)

C6H12N2S (±0.19 kcal/mol)

| isomer | enthalpy above the lowest of these (kcal/mol) |
| --- | --- |
| CN1CN[C@@H]2CS[C@@H]2C1 | 0.0 |
| CN1CN[C@@H]2CS[C@H]2C1 | 7.8 |

C10H19F (±0.5 kcal/mol)

| isomer | enthalpy above the lowest of these (kcal/mol) |
| --- | --- |
| CC(C)[C@@H]1C[C@H](C)CC[C@H]1F | 0.0 |
| CC(C)(C)[C@H]1CC[C@@H](F)CC1 | 0.9 |
| CC(C)C[C@@H]1[C@@H](C)CC[C@@H]1F | 4.7 |
| CC(C)[C@@H]1CCC[C@@H](F)CC1 | 8.3 |

C13H12O3 (±0.3 kcal/mol)

| isomer | enthalpy above the lowest of these (kcal/mol) |
| --- | --- |
| C#CC[C@@H]1C(=O)OC[C@H]1Oc1ccccc1 | 0.0 |
| C#CC[C@@H]1C(=O)OC[C@@H]1Oc1ccccc1 | 0.3 |

C10H8N4O3S (±0.8 kcal/mol)

| isomer | enthalpy above the lowest of these (kcal/mol) |
| --- | --- |
| O=C(Oc1cncnn1)[C@@H]1COc2scnc2C1 | 0.0 |
| O=S(=O)(/C(=N/O)c1ccccc1)c1ncncn1 | 26.5 |
| CO[C@@H](C#N)n1cc(C=O)cc1Oc1cnns1 | 35.7 |

C11H20O3S (±0.2 kcal/mol)

| isomer | enthalpy above the lowest of these (kcal/mol) |
| --- | --- |
| CO[C@@H](O)C[C@H]1CC[C@@H]2CCC[C@@H]2OS1 | 0.0 |
| CO[C@@H](O)C[C@@H]1CC[C@H]2CCC[C@H]2OS1 | 1.4 |
| CO[C@@H](O)C[C@@H]1CC[C@@H]2CCC[C@@H]2OS1 | 2.7 |
| CO[C@@H](O)C[C@@H]1CC[C@H]2CCC[C@@H]2OS1 | 2.8 |

C13H25NO3 (±0.3 kcal/mol)

| isomer | enthalpy above the lowest of these (kcal/mol) |
| --- | --- |
| C1CCC[C@@H](CO[C@H]2CCCCOO2)NCC1 | 0.0 |
| C1CCC[C@@H](CO[C@@H]2CCCCOO2)NCC1 | 1.0 |

C16H26O5 (±0.3 kcal/mol)

| isomer | enthalpy above the lowest of these (kcal/mol) |
| --- | --- |
| O=C[C@@]12CCC[C@@H](CCO)[C@@H](C(=O)O)C[C@H]1CC[C@@H](O)C2 | 0.0 |
| O=C[C@@]12CCC[C@@H](CCO)[C@@H](C(=O)O)C[C@@H]1CC[C@H](O)C2 | 1.9 |
| O=C[C@@]12CCC[C@@H](CCO)[C@@H](C(=O)O)C[C@@H]1CC[C@@H](O)C2 | 3.6 |
| O=C[C@@]12CCC[C@@H](CCO)[C@H](C(=O)O)C[C@@H]1CC[C@H](O)C2 | 5.3 |

C9H20O2Si (±0.2 kcal/mol)

| isomer | enthalpy above the lowest of these (kcal/mol) |
| --- | --- |
| C[Si](C)(C)[C@@]1(CO)CC[C@H](O)C1 | 0.0 |
| C[Si](C)(C)[C@@]1(CO)CC[C@@H](O)C1 | 2.2 |